## Computed reaction enthalpies from bond strengths (gas phase, 298.15 K, bond dissociation enthalpies in kcal/mol, ±0.6 kcal/mol)

Cc1ccc2ccc(C3CC3)nc2c1 + Cl -> CCl + c1ccc2nc(C3CC3)ccc2c1
Broken: C-C in Cc1ccc2ccc(C3CC3)nc2c1 103.6, Cl-H in Cl 103.0
Formed: C-Cl in CCl 83.6, C-H in c1ccc2nc(C3CC3)ccc2c1 112.6
ΔH = 206.6 - 196.2 = 10.4 kcal/mol

O=C(OCF)C(O)CO + O -> OCO + O=C(CO)OCF
Broken: C-C in O=C(OCF)C(O)CO 74.2, O-H in O 118.6
Formed: C-O in OCO 98.7, C-H in O=C(CO)OCF 84.1
ΔH = 192.8 - 182.8 = 10.0 kcal/mol